# Conformers of NC(=O)CC(=O)OC(=O)CCF, calculated (isolated molecules, atoms numbered as in the SMILES, hydrogens last, ±0.1 kcal/mol)

conformer: shape | relative energy (kcal/mol)
1: H13-N1-C2-O3 -169°; N1-C2-C4-C5 -37°; C2-C4-C5-O6 37°; C4-C5-O7-C8 -50°; C5-O7-C8-O9 -8°; hydrogen bond N1-H···O6 2.04 Å | 0.00
2: H13-N1-C2-O3 -171°; N1-C2-C4-C5 -26°; C2-C4-C5-O6 27°; C4-C5-O7-C8 160°; C5-O7-C8-O9 -30°; hydrogen bond N1-H···O6 2.01 Å | 0.05
3: H13-N1-C2-O3 -7°; N1-C2-C4-C5 -171°; C2-C4-C5-O6 -133°; C4-C5-O7-C8 19°; C5-O7-C8-O9 27° | 0.14
4: H13-N1-C2-O3 -11°; N1-C2-C4-C5 -155°; C2-C4-C5-O6 -141°; C4-C5-O7-C8 26°; C5-O7-C8-O9 28° | 0.15
5: H13-N1-C2-O3 -4°; N1-C2-C4-C5 -16°; C2-C4-C5-O6 14°; C4-C5-O7-C8 -171°; C5-O7-C8-O9 -137°; hydrogen bond N1-H···O6 1.99 Å | 0.18